# Reaction thermochemistry, computed (gas phase, 298.15 K, ±0.8 kcal/mol)

reaction	type	reaction enthalpy (kcal/mol)
C#Cc1cccc(C(=O)OCF)c1 + C → C#Cc1cccc(C)c1 + O=COCF	exchange of groups with methane	9.9
C#Cc1cccc(C(=O)OCF)c1 + O[N+](=O)[O-] → C#Cc1cccc(C(=O)OCF)c1[N+](=O)[O-] + O	nitration of the aromatic ring with nitric acid	-20.4
C#Cc1cccc(C(=O)OCF)c1 + O[N+](=O)[O-] → C#Cc1ccc([N+](=O)[O-])c(C(=O)OCF)c1 + O	nitration of the aromatic ring with nitric acid	-22.6
C#Cc1cccc(C(=O)OCF)c1 + O → C#Cc1cccc(C(=O)O)c1 + OCF	hydrolysis of the C(=O)-O bond	-0.3
FC(F)(F)c1cc(Cl)nc(Br)c1 + O[N+](=O)[O-] → O=[N+]([O-])c1c(C(F)(F)F)cc(Cl)nc1Br + O	nitration of the aromatic ring with nitric acid	-16.0
FC(F)(F)c1cc(Cl)nc(Br)c1 + O[N+](=O)[O-] → O=[N+]([O-])c1c(C(F)(F)F)cc(Br)nc1Cl + O	nitration of the aromatic ring with nitric acid	-15.9
FC(F)(F)c1cc(Cl)nc(Br)c1 + Cl → FC(F)(F)c1cc(Cl)nc(Cl)c1 + Br	exchange of bromine for chlorine	0.5
FC(F)(F)c1cc(Cl)nc(Br)c1 + C → Cc1cc(Cl)nc(Br)c1 + FC(F)F	exchange of groups with methane	0.7
COC(C)(OC)OC + C → CC + COC(OC)OC	exchange of groups with methane	6.4
COC(C)(OC)OC + ClCl → COC(CCl)(OC)OC + Cl	chlorination of a saturated carbon	-25.8
COC(C)(OC)OC + ClCl → COC(C)(OC)OCCl + Cl	chlorination of a saturated carbon	-31.4
C=CCC(=O)C=CCc1ccccc1 + Cl → O=C(C=CCc1ccccc1)CCCCl	addition of hydrogen chloride to the C=C bond	-16.1
C=CCC(=O)C=CCc1ccccc1 + O → C=CCC(=O)C(O)CCc1ccccc1	addition of water to the C=C bond	-9.9
C=CCC(=O)C=CCc1ccccc1 + CN → C=CCC(C=CCc1ccccc1)=NC + O	imine formation with methylamine	-0.7
C=CCC(=O)C=CCc1ccccc1 + NO → C=CCC(C=CCc1ccccc1)=NO + O	oxime formation	-12.0